Enthalpies of isomers of C15H27N3O4Si (computed, isolated molecules, 298.15 K, ±0.3 kcal/mol)

isomer: relative enthalpy (kcal/mol)
C=C[C@@H]1C[C@@H]2[C@H](N1)N(CN)CC[C@]2(C(=O)O)[Si](C)(C)CC(=O)O: 0.0
C=C[C@@H]1C[C@H]2[C@@H](N1)N(CN)CC[C@]2(C(=O)O)[Si](C)(C)CC(=O)O: 0.4
C=C[C@@H]1C[C@@H]2[C@H](N1)N(CN)CC[C@@]2(C(=O)O)[Si](C)(C)CC(=O)O: 1.0
C=C[C@@H]1C[C@@H]2[C@@H](N1)N(CN)CC[C@@]2(C(=O)O)[Si](C)(C)CC(=O)O: 1.3